Computed enthalpies of homolysis (gas phase, 298.15 K, ±0.03 eV)

**C=Cc1cccc(C(=O)OCSC)c1**

bond: radicals formed | enthalpy of homolysis (eV)
C-C: vinyl radical ([CH]=C) + CSCOC(=O)c1c[c]ccc1 | 5.034
C-C: C=Cc1c[c]ccc1 + CSCO[C]=O | 4.663
C-O: C=Cc1cccc([C]=O)c1 + CSC[O] | 4.234
C-O: C=Cc1cccc(C([O])=O)c1 + [CH2]SC | 3.511
C-S: [CH2]OC(=O)c1cccc(C=C)c1 + C[S] | 3.117
C-S: C=Cc1cccc(C(=O)OC[S])c1 + methyl radical ([CH3]) | 3.194
C-H: [CH]=Cc1cccc(C(=O)OCSC)c1 + hydrogen atom ([H]) | 4.811
C-H: C=[C]c1cccc(C(=O)OCSC)c1 + hydrogen atom ([H]) | 4.494
C-H: C=Cc1[c]ccc(C(=O)OCSC)c1 + hydrogen atom ([H]) | 4.869
C-H: C=Cc1c[c]cc(C(=O)OCSC)c1 + hydrogen atom ([H]) | 4.899
C-H: C=Cc1cc[c]c(C(=O)OCSC)c1 + hydrogen atom ([H]) | 4.969
C-H: C=Cc1cccc(C(=O)O[CH]SC)c1 + hydrogen atom ([H]) | 4.091
C-H: [CH2]SCOC(=O)c1cccc(C=C)c1 + hydrogen atom ([H]) | 4.115
C-H: C=Cc1[c]c(C(=O)OCSC)ccc1 + hydrogen atom ([H]) | 4.912

**C=Cc1cccc(C(=O)OC[N+](=O)[O-])c1**

C-C: vinyl radical ([CH]=C) + O=C(OC[N+](=O)[O-])c1c[c]ccc1 | 5.047
C-C: C=Cc1c[c]ccc1 + O=[C]OC[N+](=O)[O-] | 4.820
C-O: C=Cc1cccc([C]=O)c1 + [O]C[N+](=O)[O-] | 4.306
C-O: C=Cc1cccc(C([O])=O)c1 + [CH2][N+](=O)[O-] | 3.786
C-H: [CH]=Cc1cccc(C(=O)OC[N+](=O)[O-])c1 + hydrogen atom ([H]) | 4.818
C-H: C=[C]c1cccc(C(=O)OC[N+](=O)[O-])c1 + hydrogen atom ([H]) | 4.496
C-H: C=Cc1[c]ccc(C(=O)OC[N+](=O)[O-])c1 + hydrogen atom ([H]) | 4.908
C-H: C=Cc1c[c]cc(C(=O)OC[N+](=O)[O-])c1 + hydrogen atom ([H]) | 4.911
C-H: C=Cc1cc[c]c(C(=O)OC[N+](=O)[O-])c1 + hydrogen atom ([H]) | 4.951
C-H: C=Cc1cccc(C(=O)O[CH][N+](=O)[O-])c1 + hydrogen atom ([H]) | 4.329
C-H: C=Cc1[c]c(C(=O)OC[N+](=O)[O-])ccc1 + hydrogen atom ([H]) | 4.911
C-N: [CH2]OC(=O)c1cccc(C=C)c1 + O=[N+][O-] | 2.532

**CC(=O)COC(=O)c1cccc(C(C)=O)c1**

C-C: methyl radical ([CH3]) + CC(=O)c1cccc(C(=O)OC[C]=O)c1 | 3.713
C-C: acetyl radical (C[C]=O) + [CH2]OC(=O)c1cccc(C(C)=O)c1 | 3.530
C-O: [CH2]C(C)=O + CC(=O)c1cccc(C([O])=O)c1 | 3.576
C-O: CC(=O)C[O] + CC(=O)c1cccc([C]=O)c1 | 4.328
C-C: CC(=O)CO[C]=O + CC(=O)c1c[c]ccc1 | 4.736
C-C: CC(=O)COC(=O)c1c[c]ccc1 + acetyl radical (C[C]=O) | 4.257
C-C: CC(=O)COC(=O)c1cccc([C]=O)c1 + methyl radical ([CH3]) | 3.713
C-H: [CH2]C(=O)COC(=O)c1cccc(C(C)=O)c1 + hydrogen atom ([H]) | 4.197
C-H: CC(=O)[CH]OC(=O)c1cccc(C(C)=O)c1 + hydrogen atom ([H]) | 3.902
C-H: CC(=O)COC(=O)c1[c]ccc(C(C)=O)c1 + hydrogen atom ([H]) | 4.942
C-H: CC(=O)COC(=O)c1c[c]cc(C(C)=O)c1 + hydrogen atom ([H]) | 4.901
C-H: CC(=O)COC(=O)c1cc[c]c(C(C)=O)c1 + hydrogen atom ([H]) | 4.880
C-H: [CH2]C(=O)c1cccc(C(=O)OCC(C)=O)c1 + hydrogen atom ([H]) | 4.189
C-H: CC(=O)COC(=O)c1[c]c(C(C)=O)ccc1 + hydrogen atom ([H]) | 4.901

**CC(=O)COC(=O)c1cccc(C(C)C)c1**

C-C: methyl radical ([CH3]) + CC(C)c1cccc(C(=O)OC[C]=O)c1 | 3.707
C-C: acetyl radical (C[C]=O) + [CH2]OC(=O)c1cccc(C(C)C)c1 | 3.522
C-O: [CH2]C(C)=O + CC(C)c1cccc(C([O])=O)c1 | 3.539
C-O: CC(=O)C[O] + CC(C)c1cccc([C]=O)c1 | 4.305
C-C: CC(=O)CO[C]=O + CC(C)c1c[c]ccc1 | 4.735
C-C: CC(=O)COC(=O)c1c[c]ccc1 + isopropyl radical (C[CH]C) | 4.395
C-C: C[CH]c1cccc(C(=O)OCC(C)=O)c1 + methyl radical ([CH3]) | 3.334
C-H: [CH2]C(=O)COC(=O)c1cccc(C(C)C)c1 + hydrogen atom ([H]) | 4.242
C-H: CC(=O)[CH]OC(=O)c1cccc(C(C)C)c1 + hydrogen atom ([H]) | 3.896
C-H: CC(=O)COC(=O)c1[c]ccc(C(C)C)c1 + hydrogen atom ([H]) | 4.938
C-H: CC(=O)COC(=O)c1c[c]cc(C(C)C)c1 + hydrogen atom ([H]) | 4.893
C-H: CC(=O)COC(=O)c1cc[c]c(C(C)C)c1 + hydrogen atom ([H]) | 4.866
C-H: C[C](C)c1cccc(C(=O)OCC(C)=O)c1 + hydrogen atom ([H]) | 3.769
C-H: [CH2]C(C)c1cccc(C(=O)OCC(C)=O)c1 + hydrogen atom ([H]) | 4.410
C-H: CC(=O)COC(=O)c1[c]c(C(C)C)ccc1 + hydrogen atom ([H]) | 4.897

**CC(=O)COC(=O)c1cccc(C(F)(F)F)c1**

C-C: methyl radical ([CH3]) + O=[C]COC(=O)c1cccc(C(F)(F)F)c1 | 3.721
C-C: acetyl radical (C[C]=O) + [CH2]OC(=O)c1cccc(C(F)(F)F)c1 | 3.533
C-O: [CH2]C(C)=O + [O]C(=O)c1cccc(C(F)(F)F)c1 | 3.597
C-O: CC(=O)C[O] + O=[C]c1cccc(C(F)(F)F)c1 | 4.340
C-C: CC(=O)CO[C]=O + FC(F)(F)c1c[c]ccc1 | 4.728
C-C: CC(=O)COC(=O)c1c[c]ccc1 + F[C](F)F | 4.779
C-F: CC(=O)COC(=O)c1cccc([C](F)F)c1 + fluorine atom ([F]) | 5.174
C-H: [CH2]C(=O)COC(=O)c1cccc(C(F)(F)F)c1 + hydrogen atom ([H]) | 4.195
C-H: CC(=O)[CH]OC(=O)c1cccc(C(F)(F)F)c1 + hydrogen atom ([H]) | 3.897
C-H: CC(=O)COC(=O)c1[c]ccc(C(F)(F)F)c1 + hydrogen atom ([H]) | 4.962
C-H: CC(=O)COC(=O)c1c[c]cc(C(F)(F)F)c1 + hydrogen atom ([H]) | 4.928
C-H: CC(=O)COC(=O)c1cc[c]c(C(F)(F)F)c1 + hydrogen atom ([H]) | 4.953
C-H: CC(=O)COC(=O)c1[c]c(C(F)(F)F)ccc1 + hydrogen atom ([H]) | 5.000

**CC(=O)COC(=O)c1cccc(C(N)=O)c1**

C-C: methyl radical ([CH3]) + NC(=O)c1cccc(C(=O)OC[C]=O)c1 | 3.714
C-C: acetyl radical (C[C]=O) + [CH2]OC(=O)c1cccc(C(N)=O)c1 | 3.548
C-O: [CH2]C(C)=O + NC(=O)c1cccc(C([O])=O)c1 | 3.584
C-O: CC(=O)C[O] + NC(=O)c1cccc([C]=O)c1 | 4.334
C-C: CC(=O)CO[C]=O + NC(=O)c1c[c]ccc1 | 4.751
C-C: CC(=O)COC(=O)c1c[c]ccc1 + N[C]=O | 4.383
C-N: CC(=O)COC(=O)c1cccc([C]=O)c1 + amino radical ([NH2]) | 4.287
C-H: [CH2]C(=O)COC(=O)c1cccc(C(N)=O)c1 + hydrogen atom ([H]) | 4.205
C-H: CC(=O)[CH]OC(=O)c1cccc(C(N)=O)c1 + hydrogen atom ([H]) | 3.902
C-H: CC(=O)COC(=O)c1[c]ccc(C(N)=O)c1 + hydrogen atom ([H]) | 4.946
C-H: CC(=O)COC(=O)c1c[c]cc(C(N)=O)c1 + hydrogen atom ([H]) | 4.908
C-H: CC(=O)COC(=O)c1cc[c]c(C(N)=O)c1 + hydrogen atom ([H]) | 4.867
N-H: CC(=O)COC(=O)c1cccc(C([NH])=O)c1 + hydrogen atom ([H]) | 4.820
C-H: CC(=O)COC(=O)c1[c]c(C(N)=O)ccc1 + hydrogen atom ([H]) | 4.861

**CC(=O)COC(=O)c1cccc(C)c1**

C-C: methyl radical ([CH3]) + Cc1cccc(C(=O)OC[C]=O)c1 | 3.705
C-C: acetyl radical (C[C]=O) + [CH2]OC(=O)c1cccc(C)c1 | 3.523
C-O: [CH2]C(C)=O + Cc1cccc(C([O])=O)c1 | 3.541
C-O: CC(=O)C[O] + Cc1cccc([C]=O)c1 | 4.303
C-C: CC(=O)CO[C]=O + Cc1c[c]ccc1 | 4.730
C-C: CC(=O)COC(=O)c1c[c]ccc1 + methyl radical ([CH3]) | 4.496
C-H: [CH2]C(=O)COC(=O)c1cccc(C)c1 + hydrogen atom ([H]) | 4.177
C-H: CC(=O)[CH]OC(=O)c1cccc(C)c1 + hydrogen atom ([H]) | 3.893
C-H: CC(=O)COC(=O)c1[c]ccc(C)c1 + hydrogen atom ([H]) | 4.941
C-H: CC(=O)COC(=O)c1c[c]cc(C)c1 + hydrogen atom ([H]) | 4.896
C-H: CC(=O)COC(=O)c1cc[c]c(C)c1 + hydrogen atom ([H]) | 4.888
C-H: [CH2]c1cccc(C(=O)OCC(C)=O)c1 + hydrogen atom ([H]) | 3.906
C-H: CC(=O)COC(=O)c1[c]c(C)ccc1 + hydrogen atom ([H]) | 4.924

**CC(=O)COC(=O)c1cccc(N(C)C)c1**

C-C: methyl radical ([CH3]) + CN(C)c1cccc(C(=O)OC[C]=O)c1 | 3.706
C-C: acetyl radical (C[C]=O) + [CH2]OC(=O)c1cccc(N(C)C)c1 | 3.527
C-O: [CH2]C(C)=O + CN(C)c1cccc(C([O])=O)c1 | 3.536
C-O: CC(=O)C[O] + CN(C)c1cccc([C]=O)c1 | 4.306
C-C: CC(=O)CO[C]=O + CN(C)c1c[c]ccc1 | 4.746
C-N: CC(=O)COC(=O)c1c[c]ccc1 + C[N]C | 4.142
C-N: C[N]c1cccc(C(=O)OCC(C)=O)c1 + methyl radical ([CH3]) | 3.076
C-H: [CH2]C(=O)COC(=O)c1cccc(N(C)C)c1 + hydrogen atom ([H]) | 4.173
C-H: CC(=O)[CH]OC(=O)c1cccc(N(C)C)c1 + hydrogen atom ([H]) | 3.884
C-H: CC(=O)COC(=O)c1[c]ccc(N(C)C)c1 + hydrogen atom ([H]) | 4.975
C-H: CC(=O)COC(=O)c1c[c]cc(N(C)C)c1 + hydrogen atom ([H]) | 4.881
C-H: CC(=O)COC(=O)c1cc[c]c(N(C)C)c1 + hydrogen atom ([H]) | 4.831
C-H: [CH2]N(C)c1cccc(C(=O)OCC(C)=O)c1 + hydrogen atom ([H]) | 3.914
C-H: CC(=O)COC(=O)c1[c]c(N(C)C)ccc1 + hydrogen atom ([H]) | 4.917